**Calculated enthalpies of isomers (gas phase, 298.15 K)**

C10H12O2S (±0.02 eV):

isomer: relative enthalpy (eV)
COC(=O)c1cc(C)cc(SC)c1: 0.000
C[S@@](=O)[C@@H](c1ccccc1)[C@H]1CO1: 2.273
Cc1ccc(CC(=O)OCS)cc1: 0.028
CC(=O)O[C@@H]1CC[C@H]1c1cccs1: 0.825
CSCOc1cccc(C(C)=O)c1: 0.746
COc1ccc(C(=S)CCO)cc1: 1.335
CC#C[C@@H](O)[C@@H](O)Cc1cccs1: 2.236
CC(=O)CCC(=O)Cc1cccs1: 0.466

C11H18N4O2S2 (±0.013 eV):

CCN(C(=O)[C@@H](SC)S[C@H]1CCCO1)c1nc[nH]n1: 0.000
CCN(C(=O)[C@@H](SC)S[C@@H]1CCCO1)c1nc[nH]n1: 0.080

C10H12N2O2 (±0.01 eV):

Nc1ccc(C/N=C\CC(=O)O)cc1: 0.207
Nc1ccc(C/N=C/CC(=O)O)cc1: 0.000

C7H13BrN2O2 (±0.01 eV):

OC[C@@]1(Br)C[C@H]2NCC[C@]21NO: 0.113
OC[C@@]1(Br)C[C@H]2NCC[C@@]21NO: 1.194
OC[C@@]1(Br)C[C@@H]2NCC[C@]21NO: 1.244
OC[C@@]1(Br)C[C@@H]2NCC[C@@]21NO: 0.000

C8H13NO (±0.009 eV):

C#CC/C=C/OCN(C)C: 0.000
C#CC/C=C\OCN(C)C: 0.007

C10H21NO (±0.01 eV):

CN(C)[C@@H]1CO[C@H](C(C)(C)C)C1: 0.008
CN(C)[C@@H]1CO[C@@H](C(C)(C)C)C1: 0.000

C5H13PS (±0.014 eV):

CC(C)(C)C[P@@H]S: 0.000
CP(C)CCCS: 0.359
CCSCP(C)C: 0.387

C6H11F2NO2 (±0.02 eV):

CC(C)N[C@@H](C(=O)O)C(F)F: 0.389
CN(C)COC(=O)CC(F)F: 0.983
CC(C)(C)N(C(=O)O)C(F)F: 0.000
CO/C(CCO)=N/CC(F)F: 1.596
O=C(CC(F)F)NCCCO: 0.494
CN(C)[C@@H](CC(F)F)C(=O)O: 0.782
C[C@@H](O)O[C@]1(C(F)F)C[C@@H]1N: 1.950
CC(=O)NC[C@@H](CO)C(F)F: 0.340
COCCOC(=N)CC(F)F: 1.799
CC(=O)N[C@@H](CO)CC(F)F: 0.356
COCCNC(=O)CC(F)F: 0.930
CC(=O)O[C@@H](CCN)C(F)F: 0.585